Electron affinities of radicals (calculated, gas phase, 298.15 K, machine-learned potential, ±0.03 eV)

| radical | anion | electron affinity (eV) |
| --- | --- | --- |
| CC(C)COC(=O)c1cccc([O])c1 | CC(C)COC(=O)c1cccc([O-])c1 | 2.567 |
| CC(C)c1cccc(C(=O)O[CH]C#N)c1 | CC(C)c1cccc(C(=O)O[CH-]C#N)c1 | 1.836 |